# Tautomers, calculated (isolated molecules, 298.15 K, from a machine-learned potential, ±0.018 eV)

tautomer A: tautomer B; ΔH (A to B) (eV); ΔG (A to B) (eV)
N=C(O)C1CCC(S)C1: NC(=O)C1CCC(S)C1; -0.531; -0.522
NC(O)=C1CCC(S)C1: NC(=O)C1CCC(S)C1; -0.964; -0.946
N=C(B(O)O)C(O)O: NC(B(O)O)C(=O)O; -1.167; -1.147
NC(B(O)O)=C(O)O: NC(B(O)O)C(=O)O; -0.709; -0.710
N#CC=C(O)C=[N+]=[N-]: N#CCC(=O)C=[N+]=[N-]; -0.367; -0.382
N=c1cc[nH]c(Cl)c1: Nc1ccnc(Cl)c1; -0.798; -0.788
COC(O)C(=O)C=CO: COC(=O)C(O)CC=O; -0.511; -0.529
COC(O)C(=O)CC=O: COC(=O)C(O)CC=O; -0.684; -0.678
COC(O)=C(O)CC=O: COC(=O)C(O)CC=O; -1.054; -1.042
COC(O)=C(O)C=CO: COC(=O)C(O)CC=O; -1.258; -1.249
CB(C)CC=C(O)O: CB(C)CCC(=O)O; -1.266; -1.148
O=NCC1(Cl)CO1: ON=CC1(Cl)CO1; -0.634; -0.616
CC(N=O)OC(F)(F)F: CC(=NO)OC(F)(F)F; -0.709; -0.727